# Isomers, calculated (isolated molecules, 298.15 K)

## C6H11NO4S (±2 kJ/mol)

| isomer | ΔH relative to the lowest isomer listed (kJ/mol) |
| --- | --- |
| CC(=O)COC(=N)CS(C)(=O)=O | 0.0 |
| CC(=O)OCOC(=N)C[S@@](C)=O | 9.3 |
| CC(=O)OCC(=N)OC[S@@](C)=O | 28.5 |
| CS(=O)(=O)CC(=N)OC[C@@H]1CO1 | 119.7 |

## C6H7F3O3 (±0.9 kJ/mol)

| isomer | ΔH relative to the lowest isomer listed (kJ/mol) |
| --- | --- |
| CC(=O)OC/C(O)=C\C(F)(F)F | 0.0 |
| CC(=O)OC/C(O)=C/C(F)(F)F | 1.5 |